Conformers, computed (gas phase, atoms numbered as in the SMILES, hydrogens last, ±0.1 kcal/mol)

CCCC(=O)C(=O)Cc1ccccc1

| conformer | shape | relative energy (kcal/mol) |
| --- | --- | --- |
| 1 | C1-C2-C3-C4 62°; C2-C3-C4-O5 -113°; C3-C4-C6-O7 26°; C4-C6-C8-C9 70°; C6-C8-C9-C10 -108° | 0.00 |
| 2 | C1-C2-C3-C4 -180°; C2-C3-C4-O5 -109°; C3-C4-C6-O7 32°; C4-C6-C8-C9 72°; C6-C8-C9-C10 -97° | 0.71 |
| 3 | C1-C2-C3-C4 71°; C2-C3-C4-O5 14°; C3-C4-C6-O7 -18°; C4-C6-C8-C9 -75°; C6-C8-C9-C10 100° | 0.76 |
| 4 | C1-C2-C3-C4 -177°; C2-C3-C4-O5 1°; C3-C4-C6-O7 17°; C4-C6-C8-C9 76°; C6-C8-C9-C10 -99° | 0.78 |
| 5 | C1-C2-C3-C4 72°; C2-C3-C4-O5 9°; C3-C4-C6-O7 19°; C4-C6-C8-C9 76°; C6-C8-C9-C10 80° | 0.85 |

CCCC(=O)C(=O)Cc1cccs1

| conformer | shape | relative energy (kcal/mol) |
| --- | --- | --- |
| 1 | C1-C2-C3-C4 -71°; C2-C3-C4-O5 -14°; C3-C4-C6-O7 19°; C4-C6-C8-C9 72°; C6-C8-C9-C10 -94° | 0.00 |
| 2 | C1-C2-C3-C4 -178°; C2-C3-C4-O5 0°; C3-C4-C6-O7 19°; C4-C6-C8-C9 74°; C6-C8-C9-C10 -90° | 0.00 |
| 3 | C1-C2-C3-C4 -72°; C2-C3-C4-O5 -10°; C3-C4-C6-O7 -24°; C4-C6-C8-C9 -73°; C6-C8-C9-C10 94° | 0.08 |
| 4 | C1-C2-C3-C4 71°; C2-C3-C4-O5 12°; C3-C4-C6-O7 -18°; C4-C6-C8-C9 -75°; C6-C8-C9-C10 -83° | 0.28 |
| 5 | C1-C2-C3-C4 -180°; C2-C3-C4-O5 -104°; C3-C4-C6-O7 33°; C4-C6-C8-C9 73°; C6-C8-C9-C10 80° | 0.30 |

CN(C)CC(=O)C(=O)CB(O)O

| conformer | shape | relative energy (kcal/mol) |
| --- | --- | --- |
| 1 | C1-N2-C4-C5 -82°; N2-C4-C5-O6 110°; C4-C5-C7-O8 -42°; C5-C7-C9-B10 78°; C7-C9-B10-O11 132°; hydrogen bond O12-H···O6 1.86 Å | 0.00 |
| 2 | C1-N2-C4-C5 87°; N2-C4-C5-O6 -98°; C4-C5-C7-O8 13°; C5-C7-C9-B10 66°; C7-C9-B10-O11 -66°; hydrogen bond O11-H···O6 1.96 Å | 1.33 |
| 3 | C1-N2-C4-C5 -84°; N2-C4-C5-O6 106°; C4-C5-C7-O8 -34°; C5-C7-C9-B10 80°; C7-C9-B10-O11 123°; hydrogen bond O12-H···O6 1.90 Å | 2.56 |